# Electron affinities of radicals (calculated, gas phase, 298.15 K, ±0.5 kcal/mol)

radical: anion; electron affinity (kcal/mol)
- [NH]c1ccc(C(F)(F)F)cn1: [NH-]c1ccc(C(F)(F)F)cn1; 61.5
- [NH]c1ccc(C(F)(F)F)nc1: [NH-]c1ccc(C(F)(F)F)nc1; 57.7
- [NH]c1ccc(C2CC2)cn1: [NH-]c1ccc(C2CC2)cn1; 42.7